## Vibrations (calculated, isolated molecules, harmonic)

### O=C(N[C@H]1CC[C@H](F)C1)[C@@H]1CCCS1, C10H16FNOS

Vibrational wavenumbers, cm⁻¹: 32, 42, 50, 83, 112, 153, 159, 200, 203, 331, 359, 382, 395, 432, 445, 499, 530, 580, 619, 656, 696, 732, 769, 800, 818, 848, 863, 876, 893, 909, 932, 946, 966, 990, 1009, 1039, 1049, 1060, 1084, 1107, 1115, 1141, 1164, 1205, 1210, 1220, 1244, 1263, 1282, 1298, 1306, 1314, 1320, 1328, 1340, 1355, 1365, 1369, 1383, 1406, 1469, 1480, 1490, 1492, 1498, 1509, 1569, 1713, 3047, 3058, 3071, 3071, 3074, 3075, 3094, 3099, 3104, 3106, 3123, 3126, 3132, 3133, 3139, 3588
Zero-point energy: 160.9 kcal/mol
Entropy at 298.15 K (vibrations below 60 cm^-1 counted as 60): 486.5 J/(mol K)
Rotational constants (GHz): 1.459, 0.295, 0.293

### CC(=O)/C=C/[C@H](Br)C=O, C6H7BrO2

Vibrational wavenumbers, cm⁻¹: 38, 65, 85, 113, 149, 153, 223, 281, 294, 342, 498, 520, 556, 633, 715, 833, 861, 902, 998, 1003, 1036, 1050, 1150, 1165, 1250, 1282, 1323, 1362, 1400, 1410, 1479, 1488, 1693, 1742, 1777, 2979, 3048, 3111, 3120, 3168, 3173, 3194
Zero-point energy: 73.9 kcal/mol
Entropy at 298.15 K (vibrations below 60 cm^-1 counted as 60): 433.2 J/(mol K)
Rotational constants (GHz): 1.745, 0.516, 0.442

### CC(=O)/C=C\[C@H](Br)C=O, C6H7BrO2

Vibrational wavenumbers, cm⁻¹: 20, 34, 75, 132, 152, 181, 221, 283, 312, 366, 458, 559, 605, 672, 733, 796, 842, 915, 982, 1011, 1034, 1046, 1121, 1186, 1212, 1260, 1301, 1394, 1408, 1453, 1475, 1483, 1676, 1750, 1775, 2978, 3042, 3112, 3147, 3168, 3170, 3189
Zero-point energy: 74.0 kcal/mol
Entropy at 298.15 K (vibrations below 60 cm^-1 counted as 60): 429.3 J/(mol K)
Rotational constants (GHz): 1.592, 0.670, 0.528

### N#Cc1ccc(C(=O)CC(=O)CF)cc1, C11H8FNO2

Vibrational wavenumbers, cm⁻¹: 23, 39, 72, 83, 93, 110, 154, 184, 204, 274, 291, 391, 406, 420, 462, 501, 520, 543, 550, 573, 596, 651, 736, 747, 813, 821, 846, 866, 947, 986, 1004, 1007, 1034, 1042, 1086, 1128, 1163, 1197, 1218, 1232, 1262, 1287, 1319, 1336, 1357, 1390, 1435, 1446, 1477, 1542, 1610, 1657, 1742, 1793, 2282, 3059, 3081, 3118, 3146, 3202, 3206, 3217, 3220
Zero-point energy: 104.6 kcal/mol
Entropy at 298.15 K (vibrations below 60 cm^-1 counted as 60): 492.1 J/(mol K)
Rotational constants (GHz): 1.861, 0.244, 0.239

### COc1ccc(/C=C/OCCC(=O)O)cc1, C12H14O4

Vibrational wavenumbers, cm⁻¹: 20, 24, 30, 58, 82, 92, 105, 169, 186, 238, 252, 277, 292, 324, 400, 406, 424, 430, 484, 531, 534, 552, 618, 648, 659, 686, 729, 796, 809, 826, 837, 850, 872, 891, 944, 956, 974, 1029, 1029, 1051, 1085, 1102, 1129, 1182, 1183, 1196, 1202, 1214, 1243, 1268, 1282, 1286, 1318, 1327, 1336, 1350, 1371, 1416, 1440, 1453, 1465, 1480, 1506, 1514, 1518, 1555, 1622, 1663, 1697, 1824, 3020, 3028, 3066, 3082, 3088, 3135, 3157, 3173, 3184, 3188, 3205, 3208, 3219, 3769
Zero-point energy: 152.8 kcal/mol
Entropy at 298.15 K (vibrations below 60 cm^-1 counted as 60): 531.0 J/(mol K)
Rotational constants (GHz): 2.293, 0.143, 0.140